**Computed reaction energies (gas phase, 298.15 K, machine-learned potential, ±0.6 kcal/mol)**

| reaction | type | ΔH (kcal/mol) |
| --- | --- | --- |
| CSc1nnco1 + hydrogen peroxide, OO = CS(=O)c1nnco1 + water, O | oxidation of the sulfur atom with hydrogen peroxide | -42.3 |
| CSc1nnco1 + chlorine, ClCl = ClCSc1nnco1 + hydrogen chloride, Cl | chlorination of a saturated carbon | -24.0 |
| CSc1nnco1 + nitric acid, O[N+](=O)[O-] = CSc1nnc([N+](=O)[O-])o1 + water, O | nitration of the aromatic ring with nitric acid | -16.0 |
| CSc1nnco1 + chlorine, ClCl = CSc1nnc(Cl)o1 + hydrogen chloride, Cl | chlorination of the aromatic ring | -24.3 |
| CSc1nncs1 + hydrogen peroxide, OO = CS(=O)c1nncs1 + water, O | oxidation of the sulfur atom with hydrogen peroxide | -46.1 |
| CSc1nncs1 + chlorine, ClCl = CSc1nnc(Cl)s1 + hydrogen chloride, Cl | chlorination of the aromatic ring | -25.3 |
| CSc1nncs1 + chlorine, ClCl = ClCSc1nncs1 + hydrogen chloride, Cl | chlorination of a saturated carbon | -24.4 |
| CSc1nncs1 + nitric acid, O[N+](=O)[O-] = CSc1nnc([N+](=O)[O-])s1 + water, O | nitration of the aromatic ring with nitric acid | -20.5 |
| CSc1noc(C)n1 + hydrogen peroxide, OO = Cc1nc(S(C)=O)no1 + water, O | oxidation of the sulfur atom with hydrogen peroxide | -42.6 |
| CSc1noc(C)n1 + chlorine, ClCl = CSc1noc(CCl)n1 + hydrogen chloride, Cl | chlorination of a saturated carbon | -22.2 |
| CSc1noc(C)n1 + chlorine, ClCl = Cc1nc(SCCl)no1 + hydrogen chloride, Cl | chlorination of a saturated carbon | -24.5 |